## Bond dissociation enthalpy by substituent, calculated (isolated molecules, 298.15 K, ±0.02 eV)

| substituent | molecule | product | bond dissociation enthalpy (eV) |
| --- | --- | --- | --- |
| isopropyl | CC(C)C(N)C(=O)OCCO | CC(C)C(N)[C]=O + [O]CCO | 4.302 |
| ethyl | CCC(N)C(=O)OCCO | CCC(N)[C]=O + [O]CCO | 4.313 |
| acetyl | CC(=O)C(N)C(=O)OCCO | CC(=O)C(N)[C]=O + [O]CCO | 4.349 |
| acetoxy | CC(=O)OC(N)C(=O)OCCO | CC(=O)OC(N)[C]=O + [O]CCO | 4.373 |
| cyano | N#CC(N)C(=O)OCCO | N#CC(N)[C]=O + [O]CCO | 4.377 |
| chloro | NC(Cl)C(=O)OCCO | NC(Cl)[C]=O + [O]CCO | 4.385 |
| methylsulfonyl | CS(=O)(=O)C(N)C(=O)OCCO | CS(=O)(=O)C(N)[C]=O + [O]CCO | 4.433 |
| bromo | NC(Br)C(=O)OCCO | NC(Br)[C]=O + [O]CCO | 4.452 |